Computed conformers of C1CC[C@@H]2CCC[C@H]3CCCS[C@H]3[C@@H]2SC1 (gas phase, atoms numbered as in the SMILES, hydrogens last, from a machine-learned potential, ±0.1 kcal/mol)

conformer: shape | relative energy (kcal/mol)
1: C7 on C8 axial; C14 on C13 equatorial | 0.00
2: C7 on C8 equatorial; C14 on C13 axial | 1.38
3: C7 on C8 equatorial; C14 on C13 axial | 3.11
4: differs in other angles | 3.18
5: differs in other angles | 5.27